Vibrations, computed (gas phase, harmonic)

CC[C@@H]1CC[C@@H]2CC[C@@H]3[C@@H](C(=O)OCOC)[C@H](N)C[C@H]3N[C@H]21, C17H30N2O3:

Harmonic vibrations (cm^-1): 18, 25, 29, 39, 63, 75, 96, 107, 113, 132, 160, 169, 171, 191, 211, 227, 243, 255, 277, 303, 309, 338, 348, 368, 370, 402, 422, 433, 465, 481, 523, 555, 587, 597, 618, 668, 680, 731, 758, 766, 780, 798, 822, 864, 873, 882, 902, 914, 935, 951, 959, 966, 970, 992, 1002, 1009, 1017, 1028, 1046, 1069, 1074, 1093, 1105, 1113, 1120, 1126, 1137, 1151, 1153, 1163, 1167, 1177, 1184, 1187, 1200, 1212, 1227, 1232, 1247, 1254, 1263, 1263, 1273, 1289, 1301, 1304, 1314, 1321, 1329, 1341, 1349, 1351, 1356, 1361, 1370, 1375, 1382, 1386, 1396, 1402, 1403, 1413, 1416, 1424, 1445, 1481, 1486, 1489, 1489, 1492, 1499, 1501, 1504, 1506, 1512, 1514, 1518, 1521, 1656, 1787, 2979, 2989, 2999, 3002, 3013, 3021, 3027, 3029, 3031, 3037, 3037, 3042, 3053, 3057, 3058, 3070, 3072, 3073, 3078, 3086, 3096, 3101, 3104, 3109, 3117, 3153, 3166, 3470, 3493, 3579
Zero-point energy: 1228.3 kJ/mol
Entropy at 298.15 K (vibrations below 60 cm^-1 counted as 60): 649.9 J/(mol K)
Rotational constants (GHz): 0.549, 0.133, 0.130

CC[C@@H]1CC[C@@H]2CC[C@H]3[C@@H](C(=O)OCOC)[C@@H](N)C[C@H]3N[C@H]21, C17H30N2O3:

Harmonic vibrations (cm^-1): 14, 29, 42, 50, 74, 84, 88, 93, 114, 121, 140, 168, 192, 200, 232, 243, 263, 271, 284, 294, 320, 336, 350, 361, 384, 406, 422, 439, 458, 486, 512, 560, 597, 604, 614, 645, 684, 752, 765, 776, 785, 798, 810, 829, 861, 880, 898, 912, 925, 942, 958, 967, 974, 991, 1001, 1010, 1019, 1033, 1049, 1058, 1061, 1078, 1098, 1110, 1129, 1139, 1144, 1146, 1152, 1178, 1182, 1186, 1188, 1203, 1210, 1224, 1228, 1236, 1252, 1255, 1264, 1270, 1287, 1292, 1305, 1309, 1315, 1316, 1330, 1337, 1340, 1346, 1354, 1357, 1363, 1364, 1383, 1398, 1402, 1403, 1412, 1414, 1417, 1428, 1443, 1477, 1482, 1484, 1487, 1490, 1495, 1496, 1501, 1508, 1512, 1514, 1516, 1521, 1648, 1798, 2903, 2920, 2989, 2992, 2998, 3010, 3014, 3016, 3016, 3033, 3035, 3037, 3047, 3047, 3049, 3052, 3054, 3055, 3086, 3093, 3104, 3105, 3108, 3115, 3120, 3156, 3168, 3502, 3509, 3591
Zero-point energy: 1227.8 kJ/mol
Entropy at 298.15 K (vibrations below 60 cm^-1 counted as 60): 646.9 J/(mol K)
Rotational constants (GHz): 0.482, 0.160, 0.131

CC(C)(C)[C@@H]1[C@@H]2CCC[C@@H]21, C10H18:

Harmonic vibrations (cm^-1): 52, 145, 160, 207, 236, 256, 268, 284, 350, 352, 373, 398, 513, 569, 657, 696, 750, 765, 770, 832, 877, 892, 911, 945, 953, 960, 1010, 1014, 1021, 1037, 1062, 1067, 1105, 1131, 1136, 1196, 1212, 1234, 1258, 1259, 1260, 1308, 1325, 1330, 1343, 1376, 1396, 1397, 1404, 1426, 1461, 1485, 1489, 1490, 1500, 1502, 1510, 1521, 1524, 1538, 3021, 3024, 3040, 3046, 3047, 3071, 3082, 3084, 3092, 3097, 3101, 3101, 3104, 3109, 3132, 3140, 3159, 3170
Zero-point energy: 682.5 kJ/mol
Entropy at 298.15 K (vibrations below 60 cm^-1 counted as 60): 408.3 J/(mol K)
Rotational constants (GHz): 2.138, 1.010, 0.990

CC(C)(C)[C@H]1[C@@H]2CCC[C@@H]21, C10H18:

Harmonic vibrations (cm^-1): 36, 139, 162, 226, 244, 264, 276, 285, 294, 321, 358, 414, 448, 498, 624, 636, 752, 826, 854, 870, 892, 906, 918, 946, 951, 958, 985, 1006, 1031, 1044, 1060, 1065, 1083, 1107, 1112, 1189, 1195, 1211, 1237, 1258, 1268, 1294, 1317, 1321, 1338, 1356, 1360, 1398, 1402, 1427, 1470, 1487, 1491, 1492, 1496, 1498, 1509, 1514, 1519, 1525, 3020, 3023, 3035, 3037, 3038, 3061, 3081, 3083, 3096, 3099, 3101, 3102, 3107, 3109, 3116, 3116, 3180, 3188
Zero-point energy: 680.4 kJ/mol
Entropy at 298.15 K (vibrations below 60 cm^-1 counted as 60): 411.3 J/(mol K)
Rotational constants (GHz): 2.480, 0.862, 0.809

CC(C)(C)[C@@H]1COC(=O)[C@@H]1Cl, C8H13ClO2:

Harmonic vibrations (cm^-1): 61, 86, 154, 193, 196, 213, 232, 264, 285, 303, 316, 343, 383, 426, 508, 548, 607, 681, 696, 777, 812, 881, 913, 949, 956, 964, 1006, 1036, 1049, 1067, 1078, 1136, 1194, 1221, 1241, 1247, 1268, 1284, 1306, 1344, 1371, 1404, 1407, 1413, 1436, 1490, 1493, 1497, 1515, 1517, 1525, 1530, 1857, 2992, 3025, 3028, 3041, 3078, 3100, 3102, 3105, 3110, 3115, 3148, 3152, 3162
Zero-point energy: 531.3 kJ/mol
Entropy at 298.15 K (vibrations below 60 cm^-1 counted as 60): 435.9 J/(mol K)
Rotational constants (GHz): 1.483, 0.742, 0.617